Tautomeric equilibria (computed, isolated molecules, 298.15 K, ±0.5 kcal/mol):

| tautomer A | tautomer B | ΔH (A to B) (kcal/mol) | ΔG (A to B) (kcal/mol) |
| --- | --- | --- | --- |
| OCCOC(O)=NCCc1ccccc1 | O=C(NCCc1ccccc1)OCCO | -17.0 | -18.2 |
| C=C(O)BCCOC | COCCBC(C)=O | -5.6 | -5.8 |